Calculated bond dissociation enthalpies (isolated molecules, 298.15 K, some bonds left out, from a machine-learned potential, ±0.5 kcal/mol):

**CC(=O)NC1(C=Nc2ccccc2)CCCCNC1**

{"bond": "C-H", "radicals_formed": "CC(=O)NC1(C=Nc2[c]cccc2)CCCCNC1 + [H] (hydrogen atom)", "bond_dissociation_enthalpy_kcal_per_mol": 114.2}
{"bond": "C-H", "radicals_formed": "CC(=O)NC1(C=Nc2cc[c]cc2)CCCCNC1 + [H] (hydrogen atom)", "bond_dissociation_enthalpy_kcal_per_mol": 113.2}
{"bond": "C-H", "radicals_formed": "CC(=O)NC1(C=Nc2c[c]ccc2)CCCCNC1 + [H] (hydrogen atom)", "bond_dissociation_enthalpy_kcal_per_mol": 112.3}
{"bond": "N-H", "radicals_formed": "CC(=O)[N]C1(C=Nc2ccccc2)CCCCNC1 + [H] (hydrogen atom)", "bond_dissociation_enthalpy_kcal_per_mol": 111.5}
{"bond": "C-H", "radicals_formed": "[CH2]C(=O)NC1(C=Nc2ccccc2)CCCCNC1 + [H] (hydrogen atom)", "bond_dissociation_enthalpy_kcal_per_mol": 98.3}
{"bond": "C-H", "radicals_formed": "CC(=O)NC1([C]=Nc2ccccc2)CCCCNC1 + [H] (hydrogen atom)", "bond_dissociation_enthalpy_kcal_per_mol": 97.8}
{"bond": "C-H", "radicals_formed": "CC(=O)NC1(C=Nc2ccccc2)CC[CH]CNC1 + [H] (hydrogen atom)", "bond_dissociation_enthalpy_kcal_per_mol": 96.7}
{"bond": "C-N", "radicals_formed": "C[C]=O (acetyl radical) + [NH]C1(C=Nc2ccccc2)CCCCNC1", "bond_dissociation_enthalpy_kcal_per_mol": 96.3}
{"bond": "C-H", "radicals_formed": "CC(=O)NC1(C=Nc2ccccc2)[CH]CCCNC1 + [H] (hydrogen atom)", "bond_dissociation_enthalpy_kcal_per_mol": 95.6}
{"bond": "C-H", "radicals_formed": "CC(=O)NC1(C=Nc2ccccc2)C[CH]CCNC1 + [H] (hydrogen atom)", "bond_dissociation_enthalpy_kcal_per_mol": 95.4}
{"bond": "N-H", "radicals_formed": "CC(=O)NC1(C=Nc2ccccc2)CCCC[N]C1 + [H] (hydrogen atom)", "bond_dissociation_enthalpy_kcal_per_mol": 94.4}
{"bond": "C-H", "radicals_formed": "CC(=O)NC1(C=Nc2ccccc2)[CH]NCCCC1 + [H] (hydrogen atom)", "bond_dissociation_enthalpy_kcal_per_mol": 92.1}
{"bond": "C-N", "radicals_formed": "CC(=O)NC1(C=[N])CCCCNC1 + [c]1ccccc1 (phenyl radical)", "bond_dissociation_enthalpy_kcal_per_mol": 91.2}
{"bond": "C-H", "radicals_formed": "CC(=O)NC1(C=Nc2ccccc2)CCC[CH]NC1 + [H] (hydrogen atom)", "bond_dissociation_enthalpy_kcal_per_mol": 90.7}
{"bond": "C-C", "radicals_formed": "CC(=O)N[C]1CCCCNC1 + [CH]=Nc1ccccc1", "bond_dissociation_enthalpy_kcal_per_mol": 89.1}
{"bond": "C-C", "radicals_formed": "[CH3] (methyl radical) + O=[C]NC1(C=Nc2ccccc2)CCCCNC1", "bond_dissociation_enthalpy_kcal_per_mol": 87.2}
{"bond": "C-N", "radicals_formed": "CC([NH])=O + C(=Nc1ccccc1)[C]1CCCCNC1", "bond_dissociation_enthalpy_kcal_per_mol": 79.2}

**C=Cc1cnc(Br)nc1**

{"bond": "C-C", "radicals_formed": "[CH]=C (vinyl radical) + Brc1nc[c]cn1", "bond_dissociation_enthalpy_kcal_per_mol": 118.2}
{"bond": "C-H", "radicals_formed": "[CH]=Cc1cnc(Br)nc1 + [H] (hydrogen atom)", "bond_dissociation_enthalpy_kcal_per_mol": 111.1}
{"bond": "C-H", "radicals_formed": "C=Cc1[c]nc(Br)nc1 + [H] (hydrogen atom)", "bond_dissociation_enthalpy_kcal_per_mol": 106.3}
{"bond": "C-H", "radicals_formed": "C=[C]c1cnc(Br)nc1 + [H] (hydrogen atom)", "bond_dissociation_enthalpy_kcal_per_mol": 103.6}
{"bond": "C-Br", "radicals_formed": "C=Cc1cn[c]nc1 + [Br] (bromine atom)", "bond_dissociation_enthalpy_kcal_per_mol": 78.1}

**[N-]=[N+]=NC(=O)C=CCC=O**

{"bond": "C-H", "radicals_formed": "[N-]=[N+]=NC(=O)[C]=CCC=O + [H] (hydrogen atom)", "bond_dissociation_enthalpy_kcal_per_mol": 112.3}
{"bond": "C-H", "radicals_formed": "[N-]=[N+]=NC(=O)C=[C]CC=O + [H] (hydrogen atom)", "bond_dissociation_enthalpy_kcal_per_mol": 108.8}
{"bond": "C-C", "radicals_formed": "[N-]=[N+]=N[C]=O + [CH]=CCC=O", "bond_dissociation_enthalpy_kcal_per_mol": 102.3}
{"bond": "C-C", "radicals_formed": "[CH]=CC(=O)N=[N+]=[N-] + [CH2]C=O", "bond_dissociation_enthalpy_kcal_per_mol": 94.6}
{"bond": "C-H", "radicals_formed": "[N-]=[N+]=NC(=O)C=CC[C]=O + [H] (hydrogen atom)", "bond_dissociation_enthalpy_kcal_per_mol": 89.4}
{"bond": "C-H", "radicals_formed": "[N-]=[N+]=NC(=O)C=C[CH]C=O + [H] (hydrogen atom)", "bond_dissociation_enthalpy_kcal_per_mol": 79.8}
{"bond": "C-N", "radicals_formed": "[N]=[N+]=[N-] + O=[C]C=CCC=O", "bond_dissociation_enthalpy_kcal_per_mol": 78.1}
{"bond": "C-C", "radicals_formed": "[CH2]C=CC(=O)N=[N+]=[N-] + [CH]=O (formyl radical)", "bond_dissociation_enthalpy_kcal_per_mol": 65.1}

**COC(=O)c1ccc(Br)cc1**

{"bond": "C-H", "radicals_formed": "COC(=O)c1c[c]c(Br)cc1 + [H] (hydrogen atom)", "bond_dissociation_enthalpy_kcal_per_mol": 114.3}
{"bond": "C-H", "radicals_formed": "COC(=O)c1[c]cc(Br)cc1 + [H] (hydrogen atom)", "bond_dissociation_enthalpy_kcal_per_mol": 113.8}
{"bond": "C-C", "radicals_formed": "CO[C]=O + Brc1cc[c]cc1", "bond_dissociation_enthalpy_kcal_per_mol": 108.2}
{"bond": "C-O", "radicals_formed": "C[O] (methoxy radical) + O=[C]c1ccc(Br)cc1", "bond_dissociation_enthalpy_kcal_per_mol": 100.9}
{"bond": "C-H", "radicals_formed": "[CH2]OC(=O)c1ccc(Br)cc1 + [H] (hydrogen atom)", "bond_dissociation_enthalpy_kcal_per_mol": 99.3}
{"bond": "C-O", "radicals_formed": "[CH3] (methyl radical) + [O]C(=O)c1ccc(Br)cc1", "bond_dissociation_enthalpy_kcal_per_mol": 88.1}
{"bond": "C-Br", "radicals_formed": "COC(=O)c1cc[c]cc1 + [Br] (bromine atom)", "bond_dissociation_enthalpy_kcal_per_mol": 82.0}

**N#CCC(=O)OC(=O)Cc1ccc(Cl)cc1**

{"bond": "C-H", "radicals_formed": "N#CCC(=O)OC(=O)Cc1c[c]c(Cl)cc1 + [H] (hydrogen atom)", "bond_dissociation_enthalpy_kcal_per_mol": 114.7}
{"bond": "C-H", "radicals_formed": "N#CCC(=O)OC(=O)Cc1[c]cc(Cl)cc1 + [H] (hydrogen atom)", "bond_dissociation_enthalpy_kcal_per_mol": 113.0}
{"bond": "C-C", "radicals_formed": "[C]#N + [CH2]C(=O)OC(=O)Cc1ccc(Cl)cc1", "bond_dissociation_enthalpy_kcal_per_mol": 112.8}
{"bond": "C-C", "radicals_formed": "[CH2]C(=O)OC(=O)CC#N + Clc1cc[c]cc1", "bond_dissociation_enthalpy_kcal_per_mol": 99.6}
{"bond": "C-Cl", "radicals_formed": "N#CCC(=O)OC(=O)Cc1cc[c]cc1 + [Cl] (chlorine atom)", "bond_dissociation_enthalpy_kcal_per_mol": 97.0}
{"bond": "C-O", "radicals_formed": "N#CCC([O])=O + O=[C]Cc1ccc(Cl)cc1", "bond_dissociation_enthalpy_kcal_per_mol": 93.0}
{"bond": "C-H", "radicals_formed": "N#C[CH]C(=O)OC(=O)Cc1ccc(Cl)cc1 + [H] (hydrogen atom)", "bond_dissociation_enthalpy_kcal_per_mol": 91.7}
{"bond": "C-O", "radicals_formed": "N#CC[C]=O + [O]C(=O)Cc1ccc(Cl)cc1", "bond_dissociation_enthalpy_kcal_per_mol": 91.7}
{"bond": "C-H", "radicals_formed": "N#CCC(=O)OC(=O)[CH]c1ccc(Cl)cc1 + [H] (hydrogen atom)", "bond_dissociation_enthalpy_kcal_per_mol": 84.2}
{"bond": "C-C", "radicals_formed": "[CH2]C#N + O=[C]OC(=O)Cc1ccc(Cl)cc1", "bond_dissociation_enthalpy_kcal_per_mol": 80.5}
{"bond": "C-C", "radicals_formed": "N#CCC(=O)O[C]=O + [CH2]c1ccc(Cl)cc1", "bond_dissociation_enthalpy_kcal_per_mol": 79.9}

**CC(C)c1ccncc1CO**

{"bond": "C-H", "radicals_formed": "CC(C)c1[c]cncc1CO + [H] (hydrogen atom)", "bond_dissociation_enthalpy_kcal_per_mol": 112.3}
{"bond": "C-H", "radicals_formed": "CC(C)c1c[c]ncc1CO + [H] (hydrogen atom)", "bond_dissociation_enthalpy_kcal_per_mol": 107.4}
{"bond": "C-H", "radicals_formed": "CC(C)c1ccn[c]c1CO + [H] (hydrogen atom)", "bond_dissociation_enthalpy_kcal_per_mol": 106.8}
{"bond": "O-H", "radicals_formed": "CC(C)c1ccncc1C[O] + [H] (hydrogen atom)", "bond_dissociation_enthalpy_kcal_per_mol": 105.9}
{"bond": "C-H", "radicals_formed": "[CH2]C(C)c1ccncc1CO + [H] (hydrogen atom)", "bond_dissociation_enthalpy_kcal_per_mol": 101.5}
{"bond": "C-C", "radicals_formed": "C[CH]C (isopropyl radical) + OCc1[c]ccnc1", "bond_dissociation_enthalpy_kcal_per_mol": 101.1}
{"bond": "C-C", "radicals_formed": "CC(C)c1[c]cncc1 + [CH2]O", "bond_dissociation_enthalpy_kcal_per_mol": 99.1}
{"bond": "C-H", "radicals_formed": "C[C](C)c1ccncc1CO + [H] (hydrogen atom)", "bond_dissociation_enthalpy_kcal_per_mol": 89.8}
{"bond": "C-H", "radicals_formed": "CC(C)c1ccncc1[CH]O + [H] (hydrogen atom)", "bond_dissociation_enthalpy_kcal_per_mol": 84.6}
{"bond": "C-O", "radicals_formed": "[CH2]c1cnccc1C(C)C + [OH] (hydroxyl radical)", "bond_dissociation_enthalpy_kcal_per_mol": 81.8}
{"bond": "C-C", "radicals_formed": "[CH3] (methyl radical) + C[CH]c1ccncc1CO", "bond_dissociation_enthalpy_kcal_per_mol": 76.6}

**COC(=O)N1CCC(OC)CC1=O**

{"bond": "C-H", "radicals_formed": "COC(=O)N1C[CH]C(OC)CC1=O + [H] (hydrogen atom)", "bond_dissociation_enthalpy_kcal_per_mol": 100.8}
{"bond": "C-H", "radicals_formed": "[CH2]OC(=O)N1CCC(OC)CC1=O + [H] (hydrogen atom)", "bond_dissociation_enthalpy_kcal_per_mol": 99.6}
{"bond": "C-N", "radicals_formed": "CO[C]=O + COC1CC[N]C(=O)C1", "bond_dissociation_enthalpy_kcal_per_mol": 96.9}
{"bond": "C-H", "radicals_formed": "[CH2]OC1CCN(C(=O)OC)C(=O)C1 + [H] (hydrogen atom)", "bond_dissociation_enthalpy_kcal_per_mol": 96.2}
{"bond": "C-O", "radicals_formed": "C[O] (methoxy radical) + COC1CCN([C]=O)C(=O)C1", "bond_dissociation_enthalpy_kcal_per_mol": 95.8}
{"bond": "C-H", "radicals_formed": "CO[C]1CCN(C(=O)OC)C(=O)C1 + [H] (hydrogen atom)", "bond_dissociation_enthalpy_kcal_per_mol": 95.5}
{"bond": "C-H", "radicals_formed": "COC(=O)N1[CH]CC(OC)CC1=O + [H] (hydrogen atom)", "bond_dissociation_enthalpy_kcal_per_mol": 94.9}
{"bond": "C-H", "radicals_formed": "COC(=O)N1CCC(OC)[CH]C1=O + [H] (hydrogen atom)", "bond_dissociation_enthalpy_kcal_per_mol": 94.8}
{"bond": "C-O", "radicals_formed": "COC(=O)N1CCC([O])CC1=O + [CH3] (methyl radical)", "bond_dissociation_enthalpy_kcal_per_mol": 85.4}
{"bond": "C-O", "radicals_formed": "COC(=O)N1CC[CH]CC1=O + C[O] (methoxy radical)", "bond_dissociation_enthalpy_kcal_per_mol": 85.3}
{"bond": "C-O", "radicals_formed": "[CH3] (methyl radical) + COC1CCN(C([O])=O)C(=O)C1", "bond_dissociation_enthalpy_kcal_per_mol": 82.3}

**CC(=O)OC(O)C(=O)OCc1ccccc1**

{"bond": "C-H", "radicals_formed": "CC(=O)OC(O)C(=O)OCc1cc[c]cc1 + [H] (hydrogen atom)", "bond_dissociation_enthalpy_kcal_per_mol": 112.9}
{"bond": "C-H", "radicals_formed": "CC(=O)OC(O)C(=O)OCc1c[c]ccc1 + [H] (hydrogen atom)", "bond_dissociation_enthalpy_kcal_per_mol": 112.8}
{"bond": "C-H", "radicals_formed": "CC(=O)OC(O)C(=O)OCc1[c]cccc1 + [H] (hydrogen atom)", "bond_dissociation_enthalpy_kcal_per_mol": 112.8}
{"bond": "O-H", "radicals_formed": "CC(=O)OC([O])C(=O)OCc1ccccc1 + [H] (hydrogen atom)", "bond_dissociation_enthalpy_kcal_per_mol": 108.0}
{"bond": "C-O", "radicals_formed": "CC(=O)OC(O)[C]=O + [O]Cc1ccccc1", "bond_dissociation_enthalpy_kcal_per_mol": 100.7}
{"bond": "C-H", "radicals_formed": "[CH2]C(=O)OC(O)C(=O)OCc1ccccc1 + [H] (hydrogen atom)", "bond_dissociation_enthalpy_kcal_per_mol": 98.6}
{"bond": "C-O", "radicals_formed": "C[C]=O (acetyl radical) + [O]C(O)C(=O)OCc1ccccc1", "bond_dissociation_enthalpy_kcal_per_mol": 98.4}
{"bond": "C-C", "radicals_formed": "[CH3] (methyl radical) + O=[C]OC(O)C(=O)OCc1ccccc1", "bond_dissociation_enthalpy_kcal_per_mol": 94.7}
{"bond": "C-O", "radicals_formed": "CC(=O)O[CH]C(=O)OCc1ccccc1 + [OH] (hydroxyl radical)", "bond_dissociation_enthalpy_kcal_per_mol": 92.9}
{"bond": "C-H", "radicals_formed": "CC(=O)O[C](O)C(=O)OCc1ccccc1 + [H] (hydrogen atom)", "bond_dissociation_enthalpy_kcal_per_mol": 88.9}
{"bond": "C-C", "radicals_formed": "CC(=O)O[CH]O + O=[C]OCc1ccccc1", "bond_dissociation_enthalpy_kcal_per_mol": 87.7}
{"bond": "C-H", "radicals_formed": "CC(=O)OC(O)C(=O)O[CH]c1ccccc1 + [H] (hydrogen atom)", "bond_dissociation_enthalpy_kcal_per_mol": 87.2}
{"bond": "C-O", "radicals_formed": "CC(=O)OC(O)C([O])=O + [CH2]c1ccccc1 (benzyl radical)", "bond_dissociation_enthalpy_kcal_per_mol": 78.3}
{"bond": "C-O", "radicals_formed": "CC([O])=O + O=C([CH]O)OCc1ccccc1", "bond_dissociation_enthalpy_kcal_per_mol": 76.3}